**Conformers (calculated, isolated molecules, atoms numbered as in the SMILES, hydrogens last, ±0.4 kJ/mol)**

CS(=O)(=O)[C@@H]1CCN[C@@H]1CCO

| conformer | shape | energy above the lowest (kJ/mol) |
| --- | --- | --- |
| 1 | C1-S2-C5-C6 -61°; N8-C9-C10-C11 160°; C9-C10-C11-O12 54°; C10-C11-O12-H27 51°; hydrogen bond O12-H···O4 1.93 Å | 0.0 |
| 2 | C1-S2-C5-C6 62°; N8-C9-C10-C11 165°; C9-C10-C11-O12 53°; C10-C11-O12-H27 51°; hydrogen bond O12-H···O3 1.94 Å | 2.8 |
| 3 | C1-S2-C5-C6 -72°; N8-C9-C10-C11 59°; C9-C10-C11-O12 -71°; C10-C11-O12-H27 50°; hydrogen bond O12-H···N8 1.98 Å | 6.3 |
| 4 | C1-S2-C5-C6 61°; N8-C9-C10-C11 80°; C9-C10-C11-O12 -59°; C10-C11-O12-H27 -178°; hydrogen bond N8-H···O12 2.21 Å | 11.5 |
| 5 | C1-S2-C5-C6 63°; N8-C9-C10-C11 158°; C9-C10-C11-O12 52°; C10-C11-O12-H27 53°; hydrogen bond O12-H···O4 1.95 Å | 13.1 |

CS(=O)(=O)[C@@H]1CCN[C@@H]1N

| conformer | shape | energy above the lowest (kJ/mol) |
| --- | --- | --- |
| 1 | C1-S2-C5-C6 -169°; N8-C9-N10-H21 70° | 0.0 |
| 2 | C1-S2-C5-C6 178°; N8-C9-N10-H21 -69°; hydrogen bond N10-H···O3 2.21 Å | 1.2 |
| 3 | C1-S2-C5-C6 178°; N8-C9-N10-H21 59°; hydrogen bond N10-H···O4 2.26 Å | 2.2 |
| 4 | C1-S2-C5-C6 45°; N8-C9-N10-H21 174°; hydrogen bond N10-H···O3 2.28 Å | 6.3 |
| 5 | C1-S2-C5-C6 -61°; N8-C9-N10-H21 67°; hydrogen bond N10-H···O4 2.28 Å | 7.9 |

CS(=O)(=O)[C@@H]1CCNC[C@@H](CC[C@@H]2CCc3sncc3N2)C1

| conformer | shape | energy above the lowest (kJ/mol) |
| --- | --- | --- |
| 1 | C1-S2-C5-C6 -60°; C9-C10-C11-C12 -170°; C10-C11-C12-C13 58°; C11-C12-C13-C14 50°; hydrogen bond N21-H···O3 2.24 Å | 0.0 |
| 2 | C1-S2-C5-C6 -58°; C9-C10-C11-C12 82°; C10-C11-C12-C13 -82°; C11-C12-C13-C14 -154°; hydrogen bond N21-H···N8 1.96 Å | 7.9 |
| 3 | C1-S2-C5-C6 -57°; C9-C10-C11-C12 -164°; C10-C11-C12-C13 175°; C11-C12-C13-C14 58° | 9.4 |
| 4 | C1-S2-C5-C6 -61°; C9-C10-C11-C12 -57°; C10-C11-C12-C13 -174°; C11-C12-C13-C14 -170° | 10.3 |
| 5 | C1-S2-C5-C6 60°; C9-C10-C11-C12 -176°; C10-C11-C12-C13 177°; C11-C12-C13-C14 -71° | 12.4 |

CS(=O)(=O)[C@@H]1CCNC[C@H](CC[C@@H]2CCc3sncc3N2)C1

| conformer | shape | energy above the lowest (kJ/mol) |
| --- | --- | --- |
| 1 | C1-S2-C5-C6 68°; C9-C10-C11-C12 177°; C10-C11-C12-C13 -51°; C11-C12-C13-C14 -63° | 0.0 |
| 2 | C1-S2-C5-C6 -68°; C9-C10-C11-C12 64°; C10-C11-C12-C13 55°; C11-C12-C13-C14 175° | 4.4 |
| 3 | C1-S2-C5-C6 -167°; C9-C10-C11-C12 -172°; C10-C11-C12-C13 -69°; C11-C12-C13-C14 -170° | 5.4 |
| 4 | C1-S2-C5-C6 65°; C9-C10-C11-C12 -60°; C10-C11-C12-C13 171°; C11-C12-C13-C14 55° | 5.5 |
| 5 | C1-S2-C5-C6 62°; C9-C10-C11-C12 74°; C10-C11-C12-C13 176°; C11-C12-C13-C14 -177° | 7.2 |

CS(=O)(=O)[C@@H]1CCNC[C@H]1C#N

| conformer | shape | energy above the lowest (kJ/mol) |
| --- | --- | --- |
| 1 | C1-S2-C5-C6 -161°; S2 on C5 equatorial; C11 on C10 equatorial | 0.0 |
| 2 | C1-S2-C5-C6 -162°; S2 on C5 equatorial; C11 on C10 equatorial | 0.7 |
| 3 | C1-S2-C5-C6 -73°; S2 on C5 axial; C11 on C10 axial | 6.1 |
| 4 | C1-S2-C5-C6 -60°; S2 on C5 equatorial; C11 on C10 equatorial | 14.2 |
| 5 | C1-S2-C5-C6 74°; S2 on C5 equatorial; C11 on C10 equatorial | 14.2 |

CS(=O)(=O)[C@@H]1CCNC[C@@H]1CNc1csnn1

| conformer | shape | energy above the lowest (kJ/mol) |
| --- | --- | --- |
| 1 | C1-S2-C5-C6 -76°; C9-C10-C11-N12 67°; C10-C11-N12-C13 88°; C11-N12-C13-C14 -17°; S2 on C5 equatorial; C11 on C10 axial | 0.0 |
| 2 | C1-S2-C5-C6 -45°; C9-C10-C11-N12 -179°; C10-C11-N12-C13 -61°; C11-N12-C13-C14 162°; S2 on C5 axial; C11 on C10 equatorial; hydrogen bond N12-H···O4 2.09 Å | 2.3 |
| 3 | C1-S2-C5-C6 -67°; C9-C10-C11-N12 -75°; C10-C11-N12-C13 115°; C11-N12-C13-C14 153°; S2 on C5 equatorial; C11 on C10 axial; hydrogen bond N12-H···O3 2.24 Å | 4.4 |
| 4 | C1-S2-C5-C6 178°; C9-C10-C11-N12 159°; C10-C11-N12-C13 -138°; C11-N12-C13-C14 -149°; S2 on C5 equatorial; C11 on C10 axial; hydrogen bond N12-H···O3 2.02 Å | 6.9 |
| 5 | C1-S2-C5-C6 -75°; C9-C10-C11-N12 137°; C10-C11-N12-C13 178°; C11-N12-C13-C14 14°; S2 on C5 equatorial; C11 on C10 axial; hydrogen bond N12-H···O3 2.20 Å | 7.1 |